Heats of reaction (calculated, gas phase, 298.15 K, ±3 kJ/mol):

{"reaction": "O=C1OC(S(=O)(=O)CCl)CC1[N+](=O)[O-] + Cl -> CS(=O)(=O)C1CC([N+](=O)[O-])C(=O)O1 + ClCl", "heat_of_reaction_kj_per_mol": 85, "delta_g_kj_per_mol": 82}
{"reaction": "CS(=O)(=O)C1CC(N)C(=O)O1 + 2 O -> CS(=O)(=O)C1CC([N+](=O)[O-])C(=O)O1 + 3 [H][H]", "heat_of_reaction_kj_per_mol": 462, "delta_g_kj_per_mol": 448}
{"reaction": "CS(=O)(=O)C1OC(=O)C([N+](=O)[O-])C1Cl + Cl -> CS(=O)(=O)C1CC([N+](=O)[O-])C(=O)O1 + ClCl", "heat_of_reaction_kj_per_mol": 90, "delta_g_kj_per_mol": 87}